**Computed enthalpies of homolysis of CC(=O)Oc1cccc(C(=O)NCC=O)c1 (isolated molecules, 298.15 K, machine-learned potential, ±0.03 eV)**

bond	radicals formed	enthalpy of homolysis (eV)
C-H	CC(=O)Oc1[c]ccc(C(=O)NCC=O)c1 + [H]	4.936
C-H	CC(=O)Oc1c[c]cc(C(=O)NCC=O)c1 + [H]	4.905
C-H	CC(=O)Oc1cc[c]c(C(=O)NCC=O)c1 + [H]	4.851
C-H	CC(=O)Oc1[c]c(C(=O)NCC=O)ccc1 + [H]	4.832
N-H	CC(=O)Oc1cccc(C(=O)[N]CC=O)c1 + [H]	4.721
C-C	CC(=O)Oc1c[c]ccc1 + O=[C]NCC=O	4.439
C-O	CC([O])=O + O=CCNC(=O)c1c[c]ccc1	4.336
C-H	[CH2]C(=O)Oc1cccc(C(=O)NCC=O)c1 + [H]	4.271
C-N	CC(=O)Oc1cccc([C]=O)c1 + [NH]CC=O	4.237
C-C	[CH3] + O=[C]Oc1cccc(C(=O)NCC=O)c1	4.053
C-H	CC(=O)Oc1cccc(C(=O)NC[C]=O)c1 + [H]	3.974
C-N	CC(=O)Oc1cccc(C([NH])=O)c1 + [CH2]C=O	3.840
C-H	CC(=O)Oc1cccc(C(=O)N[CH]C=O)c1 + [H]	3.457
C-C	[CH2]NC(=O)c1cccc(OC(C)=O)c1 + [CH]=O	3.342
C-O	C[C]=O + [O]c1cccc(C(=O)NCC=O)c1	3.328